Computed effects of one substituent (isolated molecules, 298.15 K, machine-learned potential, ±3 kJ/mol)

Addition of hydrogen cyanide to the carbonyl group with C#N

| substituent | molecule | product | reaction enthalpy (kJ/mol) |
| --- | --- | --- | --- |
| H | CC(=O)OC(=O)CCC=O | CC(=O)OC(=O)CCC(O)C#N | -55.3 |
| carboxy | CC(=O)OC(=O)CCC(=O)C(=O)O | CC(=O)OC(=O)CCC(O)(C#N)C(=O)O | -51.4 |
| allyl | C=CCC(=O)CCC(=O)OC(C)=O | C=CCC(O)(C#N)CCC(=O)OC(C)=O | -45.9 |
| difluoromethyl | CC(=O)OC(=O)CCC(=O)C(F)F | CC(=O)OC(=O)CCC(O)(C#N)C(F)F | -42.7 |
| tert-butyl | CC(=O)OC(=O)CCC(=O)C(C)(C)C | CC(=O)OC(=O)CCC(O)(C#N)C(C)(C)C | -42.5 |
| methyl | CC(=O)CCC(=O)OC(C)=O | CC(=O)OC(=O)CCC(C)(O)C#N | -37.4 |
| cyano | CC(=O)OC(=O)CCC(=O)C#N | CC(=O)OC(=O)CCC(O)(C#N)C#N | -33.7 |
| 4-cyanophenyl | CC(=O)OC(=O)CCC(=O)c1ccc(C#N)cc1 | CC(=O)OC(=O)CCC(O)(C#N)c1ccc(C#N)cc1 | -28.4 |

Bond dissociation enthalpy

| substituent | molecule | product | bond dissociation enthalpy (kJ/mol) |
| --- | --- | --- | --- |
| tert-butyl | CC(C)(C)c1cnc(-c2ccccc2)cn1 | CC(C)(C)c1cnc(-c2ccccc2)[c]n1 + [H] | 437.7 |
| dimethylamino | CN(C)c1cnc(-c2ccccc2)cn1 | CN(C)c1cnc(-c2ccccc2)[c]n1 + [H] | 439.2 |
| cyclopropyl | c1ccc(-c2cnc(C3CC3)cn2)cc1 | [c]1nc(C2CC2)cnc1-c1ccccc1 + [H] | 440.0 |
| aminomethyl | NCc1cnc(-c2ccccc2)cn1 | NCc1cnc(-c2ccccc2)[c]n1 + [H] | 440.4 |
| acetyl | CC(=O)c1cnc(-c2ccccc2)cn1 | CC(=O)c1cnc(-c2ccccc2)[c]n1 + [H] | 442.0 |
| formyl | O=Cc1cnc(-c2ccccc2)cn1 | O=Cc1cnc(-c2ccccc2)[c]n1 + [H] | 443.4 |
| carbamoyl | NC(=O)c1cnc(-c2ccccc2)cn1 | NC(=O)c1cnc(-c2ccccc2)[c]n1 + [H] | 444.0 |
| methylsulfonyl | CS(=O)(=O)c1cnc(-c2ccccc2)cn1 | CS(=O)(=O)c1cnc(-c2ccccc2)[c]n1 + [H] | 445.7 |